**Tautomers (computed, gas phase, 298.15 K, ±2 kJ/mol)**

tautomer A	tautomer B	ΔH (A to B) (kJ/mol)	ΔG (A to B) (kJ/mol)	B at equilibrium (%)
CC(O)=C1N=CC(N)=N1	CC(=O)c1nc(N)c[nH]1	-40	-45	>99
CC(O)=C1N=CC(=N)N1	CC(=O)c1nc(N)c[nH]1	-90	-92	>99
C=C(O)C1N=CC(N)=N1	CC(=O)c1nc(N)c[nH]1	-110	-115	>99
CC(=O)c1ncc(N)[nH]1	CC(=O)c1nc(N)c[nH]1	-9	-8	96
C#CC1CCCC(=C(O)OC)O1	C#CC1CCCC(C(=O)OC)O1	-98	-96	>99
C=CC(C#N)OCC=COC(=C)O	C=CC(C#N)OCC=COC(C)=O	-117	-116	>99
ClC1=COC(=Cc2ccccc2)N1	Clc1coc(Cc2ccccc2)n1	-90	-90	>99
Brc1nc2cc(C3CC3)ccc2[nH]1	Brc1nc2ccc(C3CC3)cc2[nH]1	-1	-1	59
C=CCSC=[N+]([O-])O	C=CCSC[N+](=O)[O-]	-47	-47	>99
CC(=O)C1CC1 (acetylcyclopropane)	C=C(O)C1CC1	64	66	<1
CC(O)=C1CC1	C=C(O)C1CC1	-32	-30	>99
N=C(O)c1ccncc1C(=N)O	NC(=O)c1ccncc1C(N)=O	-110	-111	>99
N=C(O)c1ccncc1C(N)=O	NC(=O)c1ccncc1C(N)=O	-58	-59	>99
N=C(O)c1cnccc1C(N)=O	NC(=O)c1ccncc1C(N)=O	-54	-56	>99